## Computed reaction energies (isolated molecules, 298.15 K, ±0.02 to 0.05 eV)

{"reaction": "COCC(CN)CC(F)F + ClCl → NCC(COCCl)CC(F)F + Cl", "type": "chlorination of a saturated carbon", "heat_of_reaction_ev": -1.368, "delta_g_ev": -1.323}
{"reaction": "COCC(CN)CC(F)F + C → CC(CN)CC(F)F + COC", "type": "exchange of groups with methane", "heat_of_reaction_ev": 0.258, "delta_g_ev": 0.191}
{"reaction": "COCC(CN)CC(F)F + C → CCC(CN)COC + FCF", "type": "exchange of groups with methane", "heat_of_reaction_ev": 0.447, "delta_g_ev": 0.365}
{"reaction": "COCC(CN)CC(F)F + ClCl → COCC(CN)C(Cl)C(F)F + Cl", "type": "chlorination of a saturated carbon", "heat_of_reaction_ev": -1.134, "delta_g_ev": -1.071}
{"reaction": "O=Cc1cccc(NC(=O)CC2CC2)c1 + O[N+](=O)[O-] → O=Cc1cc(NC(=O)CC2CC2)cc([N+](=O)[O-])c1 + O", "type": "nitration of the aromatic ring with nitric acid", "heat_of_reaction_ev": -1.244, "delta_g_ev": -1.177}
{"reaction": "O=Cc1cccc(NC(=O)CC2CC2)c1 + O[N+](=O)[O-] → O=Cc1ccc([N+](=O)[O-])c(NC(=O)CC2CC2)c1 + O", "type": "nitration of the aromatic ring with nitric acid", "heat_of_reaction_ev": -1.186, "delta_g_ev": -1.109}
{"reaction": "O=Cc1cccc(NC(=O)CC2CC2)c1 + C → C=O + Cc1cccc(NC(=O)CC2CC2)c1", "type": "exchange of groups with methane", "heat_of_reaction_ev": 0.564, "delta_g_ev": 0.476}
{"reaction": "O=Cc1cccc(NC(=O)CC2CC2)c1 + [H][H] → CCCCC(=O)Nc1cccc(C=O)c1", "type": "opening of the three-membered ring with hydrogen", "heat_of_reaction_ev": -1.522, "delta_g_ev": -1.173}
{"reaction": "CN(C)CC(=O)CCCO + NO → CN(C)CC(CCCO)=NO + O", "type": "oxime formation", "heat_of_reaction_ev": -0.437, "delta_g_ev": -0.360}
{"reaction": "CN(C)CC(=O)CCCO + ClCl → CN(C)C(Cl)C(=O)CCCO + Cl", "type": "chlorination of a saturated carbon", "heat_of_reaction_ev": -1.313, "delta_g_ev": -1.331}
{"reaction": "CN(C)CC(=O)CCCO + ClCl → CN(C)CC(=O)CCC(O)Cl + Cl", "type": "chlorination of a saturated carbon", "heat_of_reaction_ev": -1.525, "delta_g_ev": -1.491}
{"reaction": "CN(C)CC(=O)CCCO + CO → COC(O)(CCCO)CN(C)C", "type": "addition of methanol to the carbonyl group", "heat_of_reaction_ev": -0.322, "delta_g_ev": 0.274}
{"reaction": "C=CCNS(=O)(=O)c1cccc(OC(C)=O)c1 + C → C=C + CCNS(=O)(=O)c1cccc(OC(C)=O)c1", "type": "exchange of groups with methane", "heat_of_reaction_ev": 0.189, "delta_g_ev": 0.141}
{"reaction": "C=CCNS(=O)(=O)c1cccc(OC(C)=O)c1 + O[N+](=O)[O-] → C=CCNS(=O)(=O)c1ccc([N+](=O)[O-])c(OC(C)=O)c1 + O", "type": "nitration of the aromatic ring with nitric acid", "heat_of_reaction_ev": -1.050, "delta_g_ev": -0.958}
{"reaction": "C=CCNS(=O)(=O)c1cccc(OC(C)=O)c1 + ClCl → C=CCNS(=O)(=O)c1cccc(OC(=O)CCl)c1 + Cl", "type": "chlorination of a saturated carbon", "heat_of_reaction_ev": -0.945, "delta_g_ev": -0.894}
{"reaction": "C=CCNS(=O)(=O)c1cccc(OC(C)=O)c1 + O[N+](=O)[O-] → C=CCNS(=O)(=O)c1cc(OC(C)=O)cc([N+](=O)[O-])c1 + O", "type": "nitration of the aromatic ring with nitric acid", "heat_of_reaction_ev": -1.208, "delta_g_ev": -1.134}
{"reaction": "NC(CS)[N+](=O)[O-] + C → CC(N)[N+](=O)[O-] + CS", "type": "exchange of groups with methane", "heat_of_reaction_ev": 0.144, "delta_g_ev": 0.039}
{"reaction": "NC(CS)[N+](=O)[O-] + ClCl → NC(Cl)(CS)[N+](=O)[O-] + Cl", "type": "chlorination of a saturated carbon", "heat_of_reaction_ev": -1.172, "delta_g_ev": -1.130}
{"reaction": "NC(CS)[N+](=O)[O-] + ClCl → NC(C(S)Cl)[N+](=O)[O-] + Cl", "type": "chlorination of a saturated carbon", "heat_of_reaction_ev": -1.033, "delta_g_ev": -0.996}
{"reaction": "NC(CS)[N+](=O)[O-] + 3 [H][H] → NC(N)CS + 2 O", "type": "reduction of the nitro group with hydrogen", "heat_of_reaction_ev": -4.444, "delta_g_ev": -4.299}
{"reaction": "COB(O)c1c(C#N)n[nH]c1N + O → COB(O)c1c(C(N)=O)n[nH]c1N", "type": "addition of water to the C≡N bond", "heat_of_reaction_ev": -1.195, "delta_g_ev": -0.672}
{"reaction": "COB(O)c1c(C#N)n[nH]c1N + ClCl → N#Cc1n[nH]c(N)c1B(O)OCCl + Cl", "type": "chlorination of a saturated carbon", "heat_of_reaction_ev": -1.169, "delta_g_ev": -1.128}
{"reaction": "COB(O)c1c(C#N)n[nH]c1N + C → C#N + COB(O)c1c(C)n[nH]c1N", "type": "exchange of groups with methane", "heat_of_reaction_ev": 0.469, "delta_g_ev": 0.436}
{"reaction": "NC1CC(=O)N(O)C1 + ClCl → NC1CN(O)C(=O)C1Cl + Cl", "type": "chlorination of a saturated carbon", "heat_of_reaction_ev": -1.175, "delta_g_ev": -1.154}
{"reaction": "NC1CC(=O)N(O)C1 + ClCl → NC1(Cl)CC(=O)N(O)C1 + Cl", "type": "chlorination of a saturated carbon", "heat_of_reaction_ev": -1.442, "delta_g_ev": -1.415}
{"reaction": "COc1ccc(C=NC[N+](=O)[O-])cc1 + ClCl → COc1ccc(C=NC[N+](=O)[O-])cc1Cl + Cl", "type": "chlorination of the aromatic ring", "heat_of_reaction_ev": -1.170, "delta_g_ev": -1.144}
{"reaction": "COc1ccc(C=NC[N+](=O)[O-])cc1 + [H][H] → COc1ccc(CNC[N+](=O)[O-])cc1", "type": "hydrogenation of the C=N bond", "heat_of_reaction_ev": -1.006, "delta_g_ev": -0.615}
{"reaction": "COc1ccc(C=NC[N+](=O)[O-])cc1 + 3 [H][H] → COc1ccc(C=NCN)cc1 + 2 O", "type": "reduction of the nitro group with hydrogen", "heat_of_reaction_ev": -4.666, "delta_g_ev": -4.528}
{"reaction": "COc1ccc(C=NC[N+](=O)[O-])cc1 + ClCl → COc1ccc(C=NC[N+](=O)[O-])c(Cl)c1 + Cl", "type": "chlorination of the aromatic ring", "heat_of_reaction_ev": -1.216, "delta_g_ev": -1.188}